## Reaction energies (calculated, isolated molecules, 298.15 K, machine-learned potential, ±0.6 kcal/mol)

| reaction | heat of reaction (kcal/mol) | ΔG (kcal/mol) |
| --- | --- | --- |
| O=CCOC(=O)C(O)O + chlorine (ClCl) = O=CCOC(=O)C(O)(O)Cl + hydrogen chloride (Cl) | -30.9 | -29.8 |